Calculated enthalpies of homolysis of CN(CC(C)(C)C)N=O (isolated molecules, 298.15 K, from a machine-learned potential, ±0.02 eV)

bond: radicals formed, enthalpy of homolysis (eV)
C-H: [CH2]C(C)(C)CN(C)N=O + hydrogen atom ([H]), 4.420
C-H: CN([CH]C(C)(C)C)N=O + hydrogen atom ([H]), 3.982
C-H: [CH2]N(CC(C)(C)C)N=O + hydrogen atom ([H]), 3.881
C-C: C[C](C)CN(C)N=O + methyl radical ([CH3]), 3.770
C-C: [CH2]N(C)N=O + tert-butyl radical (C[C](C)C), 3.324
C-N: C[N]N=O + [CH2]C(C)(C)C, 3.043
C-N: methyl radical ([CH3]) + CC(C)(C)C[N]N=O, 2.941
N-N: C[N]CC(C)(C)C + [N]=O, 1.961